Effects of one substituent (computed, isolated molecules, 298.15 K, ±1.9 kJ/mol)

**Bond dissociation enthalpy**

substituent: molecule | product | bond dissociation enthalpy (kJ/mol)
phenyl: O=Cc1ccc(-c2ccccc2)s1 | O=Cc1c[c]c(-c2ccccc2)s1 + [H] | 481.2
tert-butyl: CC(C)(C)c1ccc(C=O)s1 | CC(C)(C)c1[c]cc(C=O)s1 + [H] | 481.4
carbamoyl: NC(=O)c1ccc(C=O)s1 | NC(=O)c1[c]cc(C=O)s1 + [H] | 481.8
hydroxymethyl: O=Cc1ccc(CO)s1 | O=Cc1c[c]c(CO)s1 + [H] | 482.2
acetyl: CC(=O)c1ccc(C=O)s1 | CC(=O)c1[c]cc(C=O)s1 + [H] | 483.0
cyclopropyl: O=Cc1ccc(C2CC2)s1 | O=Cc1c[c]c(C2CC2)s1 + [H] | 483.2
aminomethyl: NCc1ccc(C=O)s1 | NCc1[c]cc(C=O)s1 + [H] | 483.6
isopropyl: CC(C)c1ccc(C=O)s1 | CC(C)c1[c]cc(C=O)s1 + [H] | 483.6
ethyl: CCc1ccc(C=O)s1 | CCc1[c]cc(C=O)s1 + [H] | 483.8
methyl: Cc1ccc(C=O)s1 | Cc1[c]cc(C=O)s1 + [H] | 484.0
dimethylamino: CN(C)c1ccc(C=O)s1 | CN(C)c1[c]cc(C=O)s1 + [H] | 484.3
H: O=Cc1cccs1 (2-formylthiophene) | O=Cc1c[c]cs1 + [H] | 484.9
benzyl: O=Cc1ccc(Cc2ccccc2)s1 | O=Cc1c[c]c(Cc2ccccc2)s1 + [H] | 484.9
vinyl: C=Cc1ccc(C=O)s1 | C=Cc1[c]cc(C=O)s1 + [H] | 485.1
formyl: O=Cc1ccc(C=O)s1 | O=Cc1[c]cc(C=O)s1 + [H] | 486.3
acetamido: CC(=O)Nc1ccc(C=O)s1 | CC(=O)Nc1[c]cc(C=O)s1 + [H] | 486.5
methoxy: COc1ccc(C=O)s1 | COc1[c]cc(C=O)s1 + [H] | 486.6
acetoxy: CC(=O)Oc1ccc(C=O)s1 | CC(=O)Oc1[c]cc(C=O)s1 + [H] | 486.9
amino: Nc1ccc(C=O)s1 | Nc1[c]cc(C=O)s1 + [H] | 487.3
methylthio: CSc1ccc(C=O)s1 | CSc1[c]cc(C=O)s1 + [H] | 487.4
hydroxy: O=Cc1ccc(O)s1 | O=Cc1c[c]c(O)s1 + [H] | 488.0
ethynyl: C#Cc1ccc(C=O)s1 | C#Cc1[c]cc(C=O)s1 + [H] | 488.9
bromo: O=Cc1ccc(Br)s1 | O=Cc1c[c]c(Br)s1 + [H] | 490.2
carboxy: O=Cc1ccc(C(=O)O)s1 | O=Cc1c[c]c(C(=O)O)s1 + [H] | 490.3
trifluoromethyl: O=Cc1ccc(C(F)(F)F)s1 | O=Cc1c[c]c(C(F)(F)F)s1 + [H] | 490.7
methoxycarbonyl: COC(=O)c1ccc(C=O)s1 | COC(=O)c1[c]cc(C=O)s1 + [H] | 490.8
cyano: N#Cc1ccc(C=O)s1 | N#Cc1[c]cc(C=O)s1 + [H] | 491.1
chloro: O=Cc1ccc(Cl)s1 | O=Cc1c[c]c(Cl)s1 + [H] | 491.3
methylsulfonyl: CS(=O)(=O)c1ccc(C=O)s1 | CS(=O)(=O)c1[c]cc(C=O)s1 + [H] | 491.9
fluoro: O=Cc1ccc(F)s1 | O=Cc1c[c]c(F)s1 + [H] | 494.0
nitro: O=Cc1ccc([N+](=O)[O-])s1 | O=Cc1c[c]c([N+](=O)[O-])s1 + [H] | 496.2

**Imine formation with methylamine with CN**

substituent: molecule | product | reaction enthalpy (kJ/mol)
cyanomethyl: N#CCC(O)C(=O)C[N+](=O)[O-] | CN=C(C[N+](=O)[O-])C(O)CC#N + O | -19.6
H: O=C(CO)C[N+](=O)[O-] | CN=C(CO)C[N+](=O)[O-] + O | -13.3
cyclobutyl: O=C(C[N+](=O)[O-])C(O)C1CCC1 | CN=C(C[N+](=O)[O-])C(O)C1CCC1 + O | -10.3
isopropenyl: C=C(C)C(O)C(=O)C[N+](=O)[O-] | C=C(C)C(O)C(C[N+](=O)[O-])=NC + O | -8.9
4-methoxyphenyl: COc1ccc(C(O)C(=O)C[N+](=O)[O-])cc1 | CN=C(C[N+](=O)[O-])C(O)c1ccc(OC)cc1 + O | -8.1
2-hydroxyethyl: O=C(C[N+](=O)[O-])C(O)CCO | CN=C(C[N+](=O)[O-])C(O)CCO + O | -5.0

**Proton affinity**

substituent: molecule | product | proton affinity (kJ/mol)
fluoro: CCCSC(=O)CF | CCCSC(=[OH+])CF | 823.9
H: CCCSC(C)=O | CCCSC(C)=[OH+] | 842.1
mercapto: CCCSC(=O)CS | CCCSC(=[OH+])CS | 853.2
ethynyl: C#CCC(=O)SCCC | C#CCC(=[OH+])SCCC | 854.4
phenyl: CCCSC(=O)Cc1ccccc1 | CCCSC(=[OH+])Cc1ccccc1 | 871.3
carboxy: CCCSC(=O)CC(=O)O | CCCSC(=[OH+])CC(=O)O | 872.1